Calculated positions (Å), relaxed molecules. Atoms in the order of the SMILES, hydrogens last

{"atoms": ["C", "C", "C", "O", "O", "C", "C", "C", "C", "C", "C", "F", "F", "F", "C", "C", "H", "H", "H", "H", "H", "H", "H", "H", "H"],
 "positions": [[2.415, -2.289, 3.312], [1.82, -1.11, 3.141], [0.518, -1.028, 2.443], [-0.095, -1.962, 1.989], [0.094, 0.25, 2.382], [-1.152, 0.451, 1.684], [-0.928, 0.561, 0.204], [-1.122, -0.538, -0.631], [-0.893, -0.431, -1.996], [-0.463, 0.778, -2.529], [-0.262, 0.899, -4.012], [-1.417, 1.155, -4.645], [0.227, -0.228, -4.541], [0.58, 1.887, -4.327], [-0.264, 1.882, -1.708], [-0.5, 1.769, -0.345], [1.946, -3.19, 2.945], [3.366, -2.368, 3.816], [2.251, -0.183, 3.49], [-1.539, 1.383, 2.087], [-1.829, -0.366, 1.919], [-1.435, -1.48, -0.203], [-1.04, -1.285, -2.642], [0.07, 2.818, -2.131], [-0.348, 2.624, 0.3]]}

Bonds of each atom but hydrogen, with their lengths:
C1: C2 1.332, H17 1.080, H18 1.079
C2: C1 1.332, C3 1.480, H19 1.080
C3: C2 1.480, O4 1.206, O5 1.348
O4: C3 1.206
O5: C3 1.348, C6 1.442
C6: O5 1.442, C7 1.501, H20 1.087, H21 1.087
C7: C6 1.501, C8 1.394, C16 1.394
C8: C7 1.394, C9 1.388, H22 1.081
C9: C8 1.388, C10 1.389, H23 1.081
C10: C9 1.389, C11 1.501, C15 1.390
C11: C10 1.501, F12 1.342, F13 1.338, F14 1.336
F12: C11 1.342
F13: C11 1.338
F14: C11 1.336
C15: C10 1.390, C16 1.388, H24 1.080
C16: C7 1.394, C15 1.388, H25 1.082

Double bonds: C1=C2, C3=O4
Aromatic bonds: C7:C8, C7:C16, C8:C9, C9:C10, C10:C15, C15:C16

SMILES: C=CC(=O)OCc1ccc(C(F)(F)F)cc1


{"atoms": ["C", "O", "C", "N", "C", "C", "H", "H", "H", "H", "H", "H", "H", "H", "H"],
 "positions": [[2.074, -0.688, -0.792], [0.768, -0.566, -1.325], [0.046, 0.471, -0.736], [-0.238, 0.195, 0.661], [-1.44, 0.865, 1.148], [-1.45, -0.591, 0.867], [2.631, 0.246, -0.919], [2.047, -0.941, 0.267], [2.568, -1.478, -1.348], [-0.873, 0.569, -1.326], [0.608, 1.411, -0.777], [-1.967, 1.507, 0.453], [-1.391, 1.223, 2.165], [-1.41, -1.298, 1.682], [-1.975, -0.926, -0.019]]}

Bonds of each atom but hydrogen, with their lengths:
C1: O2 1.416, H7 1.095, H8 1.089, H9 1.085
O2: C1 1.416, C3 1.394
C3: O2 1.394, N4 1.452, H10 1.096, H11 1.096
N4: C3 1.452, C5 1.460, C6 1.459
C5: N4 1.460, C6 1.483, H12 1.083, H13 1.079
C6: N4 1.459, C5 1.483, H14 1.080, H15 1.083

SMILES: COCN1CC1


{"atoms": ["O", "N", "O", "C", "C", "C", "C", "C", "C", "Br", "Br", "C", "C", "H", "H", "H", "H", "H", "H", "H"],
 "positions": [[-0.49, -4.057, 1.317], [0.468, -3.434, 0.887], [1.562, -3.918, 0.636], [0.293, -1.994, 0.651], [-0.939, -1.419, 0.916], [-1.096, -0.058, 0.689], [-0.037, 0.711, 0.208], [-0.21, 2.179, -0.072], [-0.365, 2.454, -1.558], [-0.318, 4.358, -1.896], [-2.0, 1.686, -2.255], [1.192, 0.099, -0.04], [1.368, -1.26, 0.177], [-1.745, -2.03, 1.289], [-2.052, 0.408, 0.881], [0.67, 2.729, 0.266], [-1.075, 2.58, 0.453], [0.436, 2.023, -2.146], [2.025, 0.69, -0.399], [2.312, -1.75, -0.007]]}

Bonds of each atom but hydrogen, with their lengths:
O1: N2 1.221
N2: O1 1.221, O3 1.222, C4 1.470
O3: N2 1.222
C4: N2 1.470, C5 1.385, C13 1.385
C5: C4 1.385, C6 1.389, H14 1.078
C6: C5 1.389, C7 1.394, H15 1.081
C7: C6 1.394, C8 1.504, C12 1.395
C8: C7 1.504, C9 1.519, H16 1.091, H17 1.088
C9: C8 1.519, Br10 1.934, Br11 1.936, H18 1.083
Br10: C9 1.934
Br11: C9 1.936
C12: C7 1.395, C13 1.387, H19 1.083
C13: C4 1.385, C12 1.387, H20 1.079

Double bond: O1=N2
Aromatic bonds: C4:C5, C4:C13, C5:C6, C6:C7, C7:C12, C12:C13

SMILES: O=[N+]([O-])c1ccc(CC(Br)Br)cc1